## Vibrations, computed (gas phase, harmonic)

### COC(=O)[C@]12CC[C@H](C)[C@@]1(C)N[C@@H]2O[C@@H](CN(C)C)OC, C15H28N2O4

Frequencies (harmonic, cm-1): 26, 35, 45, 60, 89, 95, 103, 107, 129, 143, 155, 163, 171, 202, 216, 218, 232, 250, 262, 264, 275, 283, 310, 325, 344, 349, 352, 376, 392, 394, 408, 460, 485, 495, 557, 607, 608, 637, 656, 732, 764, 804, 818, 828, 868, 875, 893, 942, 947, 962, 974, 996, 1002, 1012, 1025, 1060, 1067, 1069, 1072, 1095, 1097, 1109, 1112, 1124, 1133, 1167, 1174, 1185, 1186, 1192, 1195, 1204, 1212, 1218, 1231, 1242, 1260, 1263, 1302, 1309, 1313, 1321, 1337, 1346, 1358, 1364, 1375, 1380, 1407, 1412, 1414, 1432, 1439, 1445, 1472, 1478, 1485, 1486, 1493, 1494, 1495, 1496, 1498, 1502, 1502, 1505, 1507, 1509, 1513, 1519, 1520, 1530, 1778, 2945, 2950, 2954, 3012, 3027, 3029, 3033, 3045, 3047, 3063, 3066, 3067, 3076, 3077, 3086, 3098, 3102, 3106, 3107, 3114, 3122, 3124, 3131, 3145, 3146, 3152, 3175, 3439
Zero-point energy: 271.0 kcal/mol
Entropy at 298.15 K (vibrations below 60 cm^-1 counted as 60): 655.2 J/(mol K)
Rotational constants (GHz): 0.414, 0.249, 0.202

### COC(=O)[C@]12CC[C@H](C)[C@]1(O)[C@H]1OC[C@H]1[C@@H](O)C2, C13H20O5

Frequencies (harmonic, cm-1): 37, 83, 98, 113, 118, 157, 167, 194, 198, 228, 250, 256, 263, 295, 310, 319, 347, 361, 371, 381, 397, 426, 483, 512, 550, 566, 593, 614, 640, 674, 721, 794, 799, 836, 862, 874, 903, 940, 953, 962, 980, 987, 1001, 1004, 1014, 1048, 1057, 1062, 1093, 1110, 1129, 1142, 1148, 1160, 1172, 1177, 1185, 1207, 1214, 1219, 1232, 1244, 1257, 1268, 1285, 1310, 1321, 1323, 1328, 1342, 1359, 1366, 1372, 1394, 1414, 1421, 1426, 1438, 1477, 1488, 1496, 1497, 1506, 1508, 1508, 1516, 1527, 1772, 2995, 3022, 3036, 3050, 3064, 3065, 3066, 3082, 3099, 3102, 3106, 3128, 3133, 3134, 3139, 3146, 3155, 3180, 3699, 3836
Zero-point energy: 205.0 kcal/mol
Entropy at 298.15 K (vibrations below 60 cm^-1 counted as 60): 533.2 J/(mol K)
Rotational constants (GHz): 0.572, 0.459, 0.343

### COC(=O)[C@]12CC[C@H](C)[C@]1(O)[C@H]1OC[C@@H]1[C@@H](O)C2, C13H20O5

Frequencies (harmonic, cm-1): 44, 96, 120, 128, 138, 171, 178, 206, 207, 224, 232, 246, 267, 280, 280, 299, 301, 330, 364, 380, 385, 390, 443, 476, 496, 508, 543, 647, 650, 677, 712, 796, 798, 826, 854, 863, 894, 906, 933, 961, 968, 988, 999, 1009, 1031, 1042, 1071, 1075, 1094, 1114, 1126, 1144, 1147, 1153, 1165, 1185, 1193, 1204, 1211, 1216, 1234, 1244, 1271, 1279, 1285, 1304, 1307, 1316, 1329, 1337, 1348, 1354, 1374, 1376, 1404, 1420, 1458, 1475, 1476, 1491, 1495, 1498, 1500, 1506, 1510, 1512, 1525, 1763, 3029, 3040, 3046, 3062, 3063, 3068, 3073, 3086, 3094, 3096, 3103, 3110, 3116, 3125, 3141, 3145, 3149, 3179, 3788, 3841
Zero-point energy: 204.6 kcal/mol
Entropy at 298.15 K (vibrations below 60 cm^-1 counted as 60): 533.4 J/(mol K)
Rotational constants (GHz): 0.609, 0.406, 0.341

### COC(=O)[C@]12CC[C@H](C)[C@]1(O)[C@@H]1OC[C@@H]1[C@@H](O)C2, C13H20O5

Frequencies (harmonic, cm-1): 65, 74, 115, 146, 157, 168, 184, 206, 208, 213, 240, 252, 281, 292, 318, 322, 345, 374, 380, 402, 428, 456, 473, 496, 557, 591, 619, 634, 653, 708, 745, 762, 797, 832, 853, 871, 899, 908, 946, 962, 983, 997, 998, 1007, 1029, 1039, 1049, 1075, 1091, 1099, 1127, 1141, 1145, 1172, 1177, 1184, 1187, 1211, 1220, 1233, 1244, 1248, 1273, 1280, 1285, 1312, 1318, 1331, 1337, 1354, 1360, 1365, 1367, 1387, 1397, 1413, 1426, 1444, 1475, 1481, 1489, 1496, 1503, 1506, 1507, 1511, 1525, 1756, 3039, 3041, 3056, 3058, 3061, 3062, 3063, 3067, 3076, 3102, 3106, 3113, 3126, 3128, 3130, 3148, 3162, 3173, 3681, 3828
Zero-point energy: 205.4 kcal/mol
Entropy at 298.15 K (vibrations below 60 cm^-1 counted as 60): 523.1 J/(mol K)
Rotational constants (GHz): 0.617, 0.464, 0.401